Computed bond dissociation enthalpy by substituent (gas phase, 298.15 K, ±2 kJ/mol):

substituent	molecule	product	bond dissociation enthalpy (kJ/mol)
methoxy	COc1cccc(NC(=O)CCN)c1	COc1c[c]ccc1 + [NH]C(=O)CCN	467
ethyl	CCc1cccc(NC(=O)CCN)c1	CCc1c[c]ccc1 + [NH]C(=O)CCN	468
chloro	NCCC(=O)Nc1cccc(Cl)c1	[NH]C(=O)CCN + Clc1c[c]ccc1	470
acetoxy	CC(=O)Oc1cccc(NC(=O)CCN)c1	CC(=O)Oc1c[c]ccc1 + [NH]C(=O)CCN	470
fluoro	NCCC(=O)Nc1cccc(F)c1	[NH]C(=O)CCN + Fc1c[c]ccc1	471
methoxycarbonyl	COC(=O)c1cccc(NC(=O)CCN)c1	COC(=O)c1c[c]ccc1 + [NH]C(=O)CCN	472
cyano	N#Cc1cccc(NC(=O)CCN)c1	N#Cc1c[c]ccc1 + [NH]C(=O)CCN	474
nitro	NCCC(=O)Nc1cccc([N+](=O)[O-])c1	[NH]C(=O)CCN + O=[N+]([O-])c1c[c]ccc1	476